Conformers of O=C(O)C1=C[C@@H](c2ccc([N+](=O)[O-])cc2)C1 (computed, isolated molecules, atoms numbered as in the SMILES, hydrogens last, ±0.1 kcal/mol):

conformer: shape | relative energy (kcal/mol)
1: O1-C2-O3-H17 0°; O1-C2-C4-C5 179°; C5-C6-C7-C8 -147°; C9-C10-N11-O12 180° | 0.00
2: O1-C2-O3-H17 -179°; O1-C2-C4-C5 -179°; C5-C6-C7-C8 -136°; C9-C10-N11-O12 0° | 4.78